Reaction energies (calculated, gas phase, 298.15 K, from a machine-learned potential, ±3 kJ/mol):

| reaction | heat of reaction (kJ/mol) | ΔG (kJ/mol) |
| --- | --- | --- |
| CC(=O)NCNS(C)(=O)=O + Cc1ccccc1 → CC(=O)NCNS(=O)(=O)Cc1ccccc1 + C | -20 | -4 |
| CC(=O)NCNS(=O)(=O)Cc1ccc(Cl)cc1 + Cl → CC(=O)NCNS(=O)(=O)Cc1ccccc1 + ClCl | 122 | 119 |
| O=C(CCl)NCNS(=O)(=O)Cc1ccccc1 + Cl → CC(=O)NCNS(=O)(=O)Cc1ccccc1 + ClCl | 102 | 97 |
| CC(=O)NC(Cl)NS(=O)(=O)Cc1ccccc1 + Cl → CC(=O)NCNS(=O)(=O)Cc1ccccc1 + ClCl | 110 | 104 |
| CC(=O)NCNS(=O)(=O)Cc1cccc([N+](=O)[O-])c1 + O → CC(=O)NCNS(=O)(=O)Cc1ccccc1 + O[N+](=O)[O-] | 122 | 114 |
| CC(=O)NCNS(=O)(=O)Cc1ccccc1Cl + Cl → CC(=O)NCNS(=O)(=O)Cc1ccccc1 + ClCl | 120 | 114 |
| CC(=O)O + NCNS(=O)(=O)Cc1ccccc1 → CC(=O)NCNS(=O)(=O)Cc1ccccc1 + O | -31 | -23 |
| CC(=O)NCNS(=O)(=O)Cc1ccccc1[N+](=O)[O-] + O → CC(=O)NCNS(=O)(=O)Cc1ccccc1 + O[N+](=O)[O-] | 113 | 105 |
| COC(=O)c1c[nH]c(C)n1 + COC=O → COC(=O)c1c[nH]c(C(=O)OC)n1 + C | -28 | -16 |
| COC(=O)c1nc(C(=O)OCCl)c[nH]1 + Cl → COC(=O)c1c[nH]c(C(=O)OC)n1 + ClCl | 118 | 114 |
| COC(=O)c1nc(C)c[nH]1 + COC=O → COC(=O)c1c[nH]c(C(=O)OC)n1 + C | -30 | -20 |
| COC(=O)c1nc(C(=O)OC)c([N+](=O)[O-])[nH]1 + O → COC(=O)c1c[nH]c(C(=O)OC)n1 + O[N+](=O)[O-] | 81 | 75 |
| COC(=O)c1c[nH]c(C(=O)OCCl)n1 + Cl → COC(=O)c1c[nH]c(C(=O)OC)n1 + ClCl | 115 | 111 |
| CO + COC(=O)c1c[nH]c(C(=O)O)n1 → COC(=O)c1c[nH]c(C(=O)OC)n1 + O | -14 | -9 |
| CO + COC(=O)c1nc(C(=O)O)c[nH]1 → COC(=O)c1c[nH]c(C(=O)OC)n1 + O | -14 | -10 |
| COC(=O)c1nc(C(=O)OC)c(Cl)[nH]1 + Cl → COC(=O)c1c[nH]c(C(=O)OC)n1 + ClCl | 101 | 99 |
| O=CCCC(O)c1cccc(S)c1 → O=CCC=Cc1cccc(S)c1 + O | 39 | -15 |
| O=CCC=Cc1ccc([N+](=O)[O-])c(S)c1 + O → O=CCC=Cc1cccc(S)c1 + O[N+](=O)[O-] | 116 | 107 |
| C=CCC=O + Cc1cccc(S)c1 → O=CCC=Cc1cccc(S)c1 + C | -30 | -16 |
| O=CCC=Cc1cc(S)ccc1Cl + Cl → O=CCC=Cc1cccc(S)c1 + ClCl | 120 | 118 |
| O=CCC(Br)Cc1cccc(S)c1 → O=CCC=Cc1cccc(S)c1 + Br | 66 | 16 |
| O=CCC=Cc1cccc(S)c1Cl + Cl → O=CCC=Cc1cccc(S)c1 + ClCl | 120 | 116 |
| O=C(O)CC=Cc1cccc(S)c1 + O → O=CCC=Cc1cccc(S)c1 + OO | 371 | 365 |
| C=O + CCC=Cc1cccc(S)c1 → O=CCC=Cc1cccc(S)c1 + C | -42 | -36 |
| N#Cc1ncc(CO)c(Cl)n1 + Cl → N#Cc1ncc(CO)cn1 + ClCl | 130 | 126 |
| NC(=O)c1ncc(CO)cn1 → N#Cc1ncc(CO)cn1 + O | 92 | 45 |
| CO + Cc1cnc(C#N)nc1 → N#Cc1ncc(CO)cn1 + C | -13 | -4 |
| N#Cc1ncc(C=O)cn1 + [H][H] → N#Cc1ncc(CO)cn1 | -72 | -37 |
| N#Cc1ncc(CO)c([N+](=O)[O-])n1 + O → N#Cc1ncc(CO)cn1 + O[N+](=O)[O-] | 103 | 94 |
| C#N + Cc1ncc(CO)cn1 → N#Cc1ncc(CO)cn1 + C | -3 | 2 |
| N#Cc1ncc(C(O)Cl)cn1 + Cl → N#Cc1ncc(CO)cn1 + ClCl | 133 | 129 |
| CC + CC(=O)CNOC=O → CC(=O)CNOC(C)=O + C | -43 | -41 |
| CC(=O)ONCC(C)O → CC(=O)CNOC(C)=O + [H][H] | 71 | 32 |
| CC(=O)ONCC(C)=NO + O → CC(=O)CNOC(C)=O + NO | 48 | 40 |
| CC=O + CCNOC(C)=O → CC(=O)CNOC(C)=O + C | -34 | -24 |
| COC(C)(O)CNOC(C)=O → CC(=O)CNOC(C)=O + CO | 47 | -10 |
| CN=C(C)CNOC(C)=O + O → CC(=O)CNOC(C)=O + CN | 5 | -3 |
| CC(=O)ONCC(C)(O)C#N → CC(=O)CNOC(C)=O + C#N | 59 | 4 |
| CC(=O)ONCC(C)(O)O → CC(=O)CNOC(C)=O + O | 35 | -20 |
| NN1CCC(C(F)(F)F)C(Cl)C1 + Cl → NN1CCC(C(F)(F)F)CC1 + ClCl | 113 | 110 |
| CC1CCN(N)CC1 + FC(F)F → NN1CCC(C(F)(F)F)CC1 + C | -40 | -32 |
| NN1CCC(Cl)(C(F)(F)F)CC1 + Cl → NN1CCC(C(F)(F)F)CC1 + ClCl | 106 | 100 |
| O=C(CCl)ONCCF + Cl → CC(=O)ONCCF + ClCl | 92 | 87 |
| CC(=O)ONC(Cl)CF + Cl → CC(=O)ONCCF + ClCl | 130 | 126 |
| CCNOC(C)=O + CF → CC(=O)ONCCF + C | -20 | -14 |
| CC + COC1CCCCO1 → CCOC1CCCCO1 + C | -24 | -21 |
| CCOC1CC(Cl)CCO1 + Cl → CCOC1CCCCO1 + ClCl | 126 | 124 |
| CCOC1(Cl)CCCCO1 + Cl → CCOC1CCCCO1 + ClCl | 150 | 146 |